Conformers, calculated (gas phase, atoms numbered as in the SMILES, hydrogens last, ±0.1 kcal/mol)

C[C@@H](C=O)CF

conformer	shape	relative energy (kcal/mol)
1	C1-C2-C3-O4 124°; C1-C2-C5-F6 62°	0.00
2	C1-C2-C3-O4 3°; C1-C2-C5-F6 67°	0.80
3	C1-C2-C3-O4 -143°; C1-C2-C5-F6 58°	1.52

C[C@@H](C=O)CP(C)C

conformer	shape	relative energy (kcal/mol)
1	C1-C2-C3-O4 125°; C1-C2-C5-P6 69°; C2-C5-P6-C7 78°	0.00
2	C1-C2-C3-O4 -125°; C1-C2-C5-P6 67°; C2-C5-P6-C7 76°	0.40
3	C1-C2-C3-O4 -11°; C1-C2-C5-P6 -61°; C2-C5-P6-C7 93°	1.05
4	C1-C2-C3-O4 112°; C1-C2-C5-P6 153°; C2-C5-P6-C7 41°	1.12
5	C1-C2-C3-O4 -125°; C1-C2-C5-P6 60°; C2-C5-P6-C7 164°	1.26